## Conformers of COc1ccc(C[C@@H](O)C#N)cc1 (calculated, gas phase, atoms numbered as in the SMILES, hydrogens last, machine-learned potential, ±0.1 kcal/mol)

conformer: shape | ΔE (kcal/mol)
1: C1-O2-C3-C4 179°; C5-C6-C7-C8 89°; C6-C7-C8-O9 -58°; C7-C8-O9-H22 54° | 0.00
2: C1-O2-C3-C4 0°; C5-C6-C7-C8 90°; C6-C7-C8-O9 174°; C7-C8-O9-H22 178° | 1.33
3: C1-O2-C3-C4 -1°; C5-C6-C7-C8 -96°; C6-C7-C8-O9 60°; C7-C8-O9-H22 -51° | 1.34
4: C1-O2-C3-C4 180°; C5-C6-C7-C8 89°; C6-C7-C8-O9 174°; C7-C8-O9-H22 177° | 1.54
5: C1-O2-C3-C4 180°; C5-C6-C7-C8 83°; C6-C7-C8-O9 -65°; C7-C8-O9-H22 176° | 2.05